Acidities (calculated, gas phase, 298.15 K, from a machine-learned potential, ±2 kJ/mol)

C=CC(C)CS

{"ion_formed": "C=CC(C)C[S-]", "atom": "S", "deprotonation_enthalpy_kj_per_mol": 1475}

CC(C)c1cccc(OP(=O)(O)O)c1

{"ion_formed": "CC(C)c1cccc(OP(=O)([O-])O)c1", "atom": "O", "deprotonation_enthalpy_kj_per_mol": 1352}

COOC(=O)COc1ccccc1

{"ion_formed": "COOC(=O)[CH-]Oc1ccccc1", "atom": "C", "deprotonation_enthalpy_kj_per_mol": 1493}